Effects of one substituent, computed (isolated molecules, 298.15 K, machine-learned potential, ±0.5 kcal/mol):

**Bond dissociation enthalpy**

substituent	molecule	product	bond dissociation enthalpy (kcal/mol)
dihydroxyboryl	OB(O)c1ccc(Cl)cc1	OB(O)c1[c]cc(Cl)cc1 + [H]	110.5
carbamoyl	NC(=O)c1ccc(Cl)cc1	NC(=O)c1[c]cc(Cl)cc1 + [H]	111.0
dimethylamino	CN(C)c1ccc(Cl)cc1	CN(C)c1[c]cc(Cl)cc1 + [H]	111.4
tert-butyl	CC(C)(C)c1ccc(Cl)cc1	CC(C)(C)c1[c]cc(Cl)cc1 + [H]	111.5
methylthio	CSc1ccc(Cl)cc1	CSc1[c]cc(Cl)cc1 + [H]	111.5
acetyl	CC(=O)c1ccc(Cl)cc1	CC(=O)c1[c]cc(Cl)cc1 + [H]	112.0
isopropyl	CC(C)c1ccc(Cl)cc1	CC(C)c1[c]cc(Cl)cc1 + [H]	112.2
hydroxymethyl	OCc1ccc(Cl)cc1	OCc1[c]cc(Cl)cc1 + [H]	112.2
cyclopropyl	Clc1ccc(C2CC2)cc1	Clc1c[c]c(C2CC2)cc1 + [H]	112.3
vinyl	C=Cc1ccc(Cl)cc1	C=Cc1[c]cc(Cl)cc1 + [H]	112.4
2-thienyl	Clc1ccc(-c2cccs2)cc1	Clc1c[c]c(-c2cccs2)cc1 + [H]	112.6
methyl	Cc1ccc(Cl)cc1	Cc1[c]cc(Cl)cc1 + [H]	112.7
aminomethyl	NCc1ccc(Cl)cc1	NCc1[c]cc(Cl)cc1 + [H]	112.7
ethyl	CCc1ccc(Cl)cc1	CCc1[c]cc(Cl)cc1 + [H]	112.7
phenyl	Clc1ccc(-c2ccccc2)cc1	Clc1c[c]c(-c2ccccc2)cc1 + [H]	112.7
methoxy	COc1ccc(Cl)cc1	COc1[c]cc(Cl)cc1 + [H]	112.8
benzyl	Clc1ccc(Cc2ccccc2)cc1	Clc1c[c]c(Cc2ccccc2)cc1 + [H]	112.8
H	Clc1ccccc1	Clc1c[c]ccc1 + [H]	112.9
allyl	C=CCc1ccc(Cl)cc1	C=CCc1[c]cc(Cl)cc1 + [H]	112.9
2-furyl	Clc1ccc(-c2ccco2)cc1	Clc1c[c]c(-c2ccco2)cc1 + [H]	113.0
mercapto	Sc1ccc(Cl)cc1	Sc1[c]cc(Cl)cc1 + [H]	113.0
acetamido	CC(=O)Nc1ccc(Cl)cc1	CC(=O)Nc1[c]cc(Cl)cc1 + [H]	113.1
amino	Nc1ccc(Cl)cc1	Nc1[c]cc(Cl)cc1 + [H]	113.4
hydroxy	Oc1ccc(Cl)cc1	Oc1[c]cc(Cl)cc1 + [H]	113.5
acetoxy	CC(=O)Oc1ccc(Cl)cc1	CC(=O)Oc1[c]cc(Cl)cc1 + [H]	113.6
formyl	O=Cc1ccc(Cl)cc1	O=Cc1[c]cc(Cl)cc1 + [H]	113.6
methoxycarbonyl	COC(=O)c1ccc(Cl)cc1	COC(=O)c1[c]cc(Cl)cc1 + [H]	113.9
carboxy	O=C(O)c1ccc(Cl)cc1	O=C(O)c1[c]cc(Cl)cc1 + [H]	114.1
ethynyl	C#Cc1ccc(Cl)cc1	C#Cc1[c]cc(Cl)cc1 + [H]	114.2
bromo	Clc1ccc(Br)cc1	Clc1c[c]c(Br)cc1 + [H]	114.2
trifluoromethyl	FC(F)(F)c1ccc(Cl)cc1	FC(F)(F)c1[c]cc(Cl)cc1 + [H]	114.4
methylsulfonyl	CS(=O)(=O)c1ccc(Cl)cc1	CS(=O)(=O)c1[c]cc(Cl)cc1 + [H]	114.7
chloro	Clc1ccc(Cl)cc1	Clc1[c]cc(Cl)cc1 + [H]	114.7
cyano	N#Cc1ccc(Cl)cc1	N#Cc1[c]cc(Cl)cc1 + [H]	114.8
phosphonooxy	O=P(O)(O)Oc1ccc(Cl)cc1	O=P(O)(O)Oc1[c]cc(Cl)cc1 + [H]	115.3
fluoro	Fc1ccc(Cl)cc1	Fc1[c]cc(Cl)cc1 + [H]	115.5
nitro	O=[N+]([O-])c1ccc(Cl)cc1	O=[N+]([O-])c1[c]cc(Cl)cc1 + [H]	115.8

substituent	molecule	product	bond dissociation enthalpy (kcal/mol)
formyl	CNS(=O)(=O)c1cccc(C=O)c1	CNS(=O)(=O)c1[c]ccc(C=O)c1 + [H]	114.0
cyano	CNS(=O)(=O)c1cccc(C#N)c1	CNS(=O)(=O)c1[c]ccc(C#N)c1 + [H]	114.1
acetyl	CNS(=O)(=O)c1cccc(C(C)=O)c1	CNS(=O)(=O)c1[c]ccc(C(C)=O)c1 + [H]	114.3
H	CNS(=O)(=O)c1ccccc1	CNS(=O)(=O)c1[c]cccc1 + [H]	114.3
aminomethyl	CNS(=O)(=O)c1cccc(CN)c1	CNS(=O)(=O)c1[c]ccc(CN)c1 + [H]	114.4
hydroxymethyl	CNS(=O)(=O)c1cccc(CO)c1	CNS(=O)(=O)c1[c]ccc(CO)c1 + [H]	114.4
methoxycarbonyl	CNS(=O)(=O)c1cccc(C(=O)OC)c1	CNS(=O)(=O)c1[c]ccc(C(=O)OC)c1 + [H]	114.4
carbamoyl	CNS(=O)(=O)c1cccc(C(N)=O)c1	CNS(=O)(=O)c1[c]ccc(C(N)=O)c1 + [H]	114.4
ethyl	CCc1cccc(S(=O)(=O)NC)c1	CCc1cc[c]c(S(=O)(=O)NC)c1 + [H]	114.5
methyl	CNS(=O)(=O)c1cccc(C)c1	CNS(=O)(=O)c1[c]ccc(C)c1 + [H]	114.5
isopropyl	CNS(=O)(=O)c1cccc(C(C)C)c1	CNS(=O)(=O)c1[c]ccc(C(C)C)c1 + [H]	114.5
carboxy	CNS(=O)(=O)c1cccc(C(=O)O)c1	CNS(=O)(=O)c1[c]ccc(C(=O)O)c1 + [H]	114.5
tert-butyl	CNS(=O)(=O)c1cccc(C(C)(C)C)c1	CNS(=O)(=O)c1[c]ccc(C(C)(C)C)c1 + [H]	114.6
vinyl	C=Cc1cccc(S(=O)(=O)NC)c1	C=Cc1cc[c]c(S(=O)(=O)NC)c1 + [H]	114.6
phenyl	CNS(=O)(=O)c1cccc(-c2ccccc2)c1	CNS(=O)(=O)c1[c]ccc(-c2ccccc2)c1 + [H]	114.6
ethynyl	C#Cc1cccc(S(=O)(=O)NC)c1	C#Cc1cc[c]c(S(=O)(=O)NC)c1 + [H]	114.6
cyclopropyl	CNS(=O)(=O)c1cccc(C2CC2)c1	CNS(=O)(=O)c1[c]ccc(C2CC2)c1 + [H]	114.7
trifluoromethyl	CNS(=O)(=O)c1cccc(C(F)(F)F)c1	CNS(=O)(=O)c1[c]ccc(C(F)(F)F)c1 + [H]	114.7
methylsulfonyl	CNS(=O)(=O)c1cccc(S(C)(=O)=O)c1	CNS(=O)(=O)c1[c]ccc(S(C)(=O)=O)c1 + [H]	114.8
benzyl	CNS(=O)(=O)c1cccc(Cc2ccccc2)c1	CNS(=O)(=O)c1[c]ccc(Cc2ccccc2)c1 + [H]	114.9
acetamido	CNS(=O)(=O)c1cccc(NC(C)=O)c1	CNS(=O)(=O)c1[c]ccc(NC(C)=O)c1 + [H]	114.9
methylthio	CNS(=O)(=O)c1cccc(SC)c1	CNS(=O)(=O)c1[c]ccc(SC)c1 + [H]	114.9
mercapto	CNS(=O)(=O)c1cccc(S)c1	CNS(=O)(=O)c1[c]ccc(S)c1 + [H]	114.9
bromo	CNS(=O)(=O)c1cccc(Br)c1	CNS(=O)(=O)c1[c]ccc(Br)c1 + [H]	115.0
chloro	CNS(=O)(=O)c1cccc(Cl)c1	CNS(=O)(=O)c1[c]ccc(Cl)c1 + [H]	115.0
methoxy	CNS(=O)(=O)c1cccc(OC)c1	CNS(=O)(=O)c1[c]ccc(OC)c1 + [H]	115.2
hydroxy	CNS(=O)(=O)c1cccc(O)c1	CNS(=O)(=O)c1[c]ccc(O)c1 + [H]	115.2
nitro	CNS(=O)(=O)c1cccc([N+](=O)[O-])c1	CNS(=O)(=O)c1[c]ccc([N+](=O)[O-])c1 + [H]	115.2
amino	CNS(=O)(=O)c1cccc(N)c1	CNS(=O)(=O)c1[c]ccc(N)c1 + [H]	115.3
acetoxy	CNS(=O)(=O)c1cccc(OC(C)=O)c1	CNS(=O)(=O)c1[c]ccc(OC(C)=O)c1 + [H]	115.3
dimethylamino	CNS(=O)(=O)c1cccc(N(C)C)c1	CNS(=O)(=O)c1[c]ccc(N(C)C)c1 + [H]	115.3
fluoro	CNS(=O)(=O)c1cccc(F)c1	CNS(=O)(=O)c1[c]ccc(F)c1 + [H]	115.3

**Deprotonation enthalpy**

substituent	molecule	product	deprotonation enthalpy (kcal/mol)
methylsulfonyl	CS(=O)(=O)CC(=O)C(=O)O	CS(=O)(=O)CC(=O)C(=O)[O-]	321.9
cyano	N#CCC(=O)C(=O)O	N#CCC(=O)C(=O)[O-]	322.8
acetamido	CC(=O)NCC(=O)C(=O)O	CC(=O)NCC(=O)C(=O)[O-]	324.0
trifluoromethoxy	O=C(O)C(=O)COC(F)(F)F	O=C([O-])C(=O)COC(F)(F)F	324.7
carbamoyl	NC(=O)CC(=O)C(=O)O	NC(=O)CC(=O)C(=O)[O-]	325.7
4-cyanophenyl	N#Cc1ccc(CC(=O)C(=O)O)cc1	N#Cc1ccc(CC(=O)C(=O)[O-])cc1	325.8
methylsulfinyl	CS(=O)CC(=O)C(=O)O	CS(=O)CC(=O)C(=O)[O-]	325.8
bromo	O=C(O)C(=O)CBr	O=C([O-])C(=O)CBr	327.2
4-(trifluoromethyl)phenyl	O=C(O)C(=O)Cc1ccc(C(F)(F)F)cc1	O=C([O-])C(=O)Cc1ccc(C(F)(F)F)cc1	328.2
fluoro	O=C(O)C(=O)CF	O=C([O-])C(=O)CF	328.6
mercapto	O=C(O)C(=O)CS	O=C([O-])C(=O)CS	328.8
acetyl	CC(=O)CC(=O)C(=O)O	CC(=O)CC(=O)C(=O)[O-]	329.5
acetoxy	CC(=O)OCC(=O)C(=O)O	CC(=O)OCC(=O)C(=O)[O-]	330.2
fluoromethyl	O=C(O)C(=O)CCF	O=C([O-])C(=O)CCF	330.3
methoxycarbonyl	COC(=O)CC(=O)C(=O)O	COC(=O)CC(=O)C(=O)[O-]	330.7
4-fluorophenyl	O=C(O)C(=O)Cc1ccc(F)cc1	O=C([O-])C(=O)Cc1ccc(F)cc1	330.8
oxiranyl	O=C(O)C(=O)CC1CO1	O=C([O-])C(=O)CC1CO1	331.0
ethynyl	C#CCC(=O)C(=O)O	C#CCC(=O)C(=O)[O-]	331.0
2-thienyl	O=C(O)C(=O)Cc1cccs1	O=C([O-])C(=O)Cc1cccs1	331.6
2-furyl	O=C(O)C(=O)Cc1ccco1	O=C([O-])C(=O)Cc1ccco1	331.9
propargyl	C#CCCC(=O)C(=O)O	C#CCCC(=O)C(=O)[O-]	332.1
methoxy	COCC(=O)C(=O)O	COCC(=O)C(=O)[O-]	332.2
dimethylphosphino	CP(C)CC(=O)C(=O)O	CP(C)CC(=O)C(=O)[O-]	332.3
methylthio	CSCC(=O)C(=O)O	CSCC(=O)C(=O)[O-]	332.5
amino	NCC(=O)C(=O)O	NCC(=O)C(=O)[O-]	332.6
phenyl	O=C(O)C(=O)Cc1ccccc1	O=C([O-])C(=O)Cc1ccccc1	333.1
propynyl	CC#CCC(=O)C(=O)O	CC#CCC(=O)C(=O)[O-]	333.1
2-oxopropyl	CC(=O)CCC(=O)C(=O)O	CC(=O)CCC(=O)C(=O)[O-]	333.3
benzyl	O=C(O)C(=O)CCc1ccccc1	O=C([O-])C(=O)CCc1ccccc1	333.6
isopropenyl	C=C(C)CC(=O)C(=O)O	C=C(C)CC(=O)C(=O)[O-]	333.7
4-methoxyphenyl	COc1ccc(CC(=O)C(=O)O)cc1	COc1ccc(CC(=O)C(=O)[O-])cc1	333.7
vinyl	C=CCC(=O)C(=O)O	C=CCC(=O)C(=O)[O-]	333.8
dimethylamino	CN(C)CC(=O)C(=O)O	CN(C)CC(=O)C(=O)[O-]	333.8
allyl	C=CCCC(=O)C(=O)O	C=CCCC(=O)C(=O)[O-]	334.1
tert-butyl	CC(C)(C)CC(=O)C(=O)O	CC(C)(C)CC(=O)C(=O)[O-]	334.3
methoxymethyl	COCCC(=O)C(=O)O	COCCC(=O)C(=O)[O-]	334.4
isopropyl	CC(C)CC(=O)C(=O)O	CC(C)CC(=O)C(=O)[O-]	334.5
cyclopropyl	O=C(O)C(=O)CC1CC1	O=C([O-])C(=O)CC1CC1	335.0
H	CC(=O)C(=O)O	CC(=O)C(=O)[O-]	335.9
methyl	CCC(=O)C(=O)O	CCC(=O)C(=O)[O-]	336.0